# Computed electron affinities of radicals (isolated molecules, 298.15 K, ±0.03 eV)

radical: anion; electron affinity (eV)
CC(=O)Nc1nc2ccc(C[O])cc2[nH]1: CC(=O)Nc1nc2ccc(C[O-])cc2[nH]1; 2.154
[CH2]C(=O)Nc1nc2ccc(CO)cc2[nH]1: [CH2-]C(=O)Nc1nc2ccc(CO)cc2[nH]1; 2.621
[C]#CCOC(=O)OC: [C-]#CCOC(=O)OC; 3.332
CC(=O)NC1=Nc2ccc(CO)cc2[N]1: CC(=O)Nc1nc2ccc(CO)cc2[n-]1; 3.343